**Acidities of COC(=O)c1cc(S)cc(NC(C)=O)c1, computed (isolated molecules, 298.15 K, from a machine-learned potential, ±3 kJ/mol)**

ion formed,atom,deprotonation enthalpy (kJ/mol)
COC(=O)c1cc([S-])cc(NC(C)=O)c1,S,1385.2
COC(=O)c1cc(S)cc([N-]C(C)=O)c1,N,1426.4
[CH2-]C(=O)Nc1cc(S)cc(C(=O)OC)c1,C,1510.0